Calculated geometry and vibrations (gas phase, Å, at the energy minimum)

N#Cc1ccc(/C=C/C(=O)CCO)cc1, C12H11NO2:

26
C12H11NO2
C 3.615 0.268 1.622
H 2.324 -1.438 1.613
H 0.195 -1.579 0.640
C 2.448 -0.410 1.304
O -1.997 -2.198 -0.221
C 1.595 1.548 0.191
C 2.754 2.234 0.503
C -3.156 -0.499 -1.431
H -3.547 0.365 -0.886
H -5.057 -1.084 -2.236
H 4.403 -0.221 2.176
N 5.948 2.877 1.795
H -2.777 -0.120 -2.385
O -4.828 -1.948 -0.431
C 0.221 -0.557 0.276
H -0.923 0.861 -0.821
C 3.770 1.594 1.220
H 0.818 2.055 -0.362
C -0.850 -0.139 -0.413
H -3.853 -2.374 -2.208
C -4.253 -1.524 -1.650
C 1.423 0.214 0.585
C 4.975 2.304 1.540
H 2.884 3.261 0.197
H -4.137 -2.434 0.029
C -1.993 -1.055 -0.646

Harmonic vibrations (cm^-1): 20, 32, 56, 61, 113, 136, 144, 163, 211, 245, 287, 295, 404, 405, 449, 476, 496, 525, 538, 552, 570, 656, 673, 730, 738, 827, 838, 849, 872, 900, 909, 976, 982, 991, 1016, 1038, 1062, 1096, 1106, 1130, 1197, 1212, 1223, 1229, 1253, 1301, 1327, 1333, 1351, 1399, 1405, 1430, 1442, 1447, 1511, 1546, 1604, 1656, 1666, 1742, 2281, 3027, 3032, 3072, 3111, 3160, 3179, 3190, 3198, 3214, 3214, 3804
Zero-point energy: 534 kJ/mol
Entropy at 298.15 K (vibrations below 60 cm^-1 counted as 60): 501.6 J/(mol K)
Rotational constants (GHz): 2.971, 0.178, 0.170

N#Cc1ccc(/C=C/C(=O)C[N+](=O)[O-])cc1, C11H8N2O3:

24
C11H8N2O3
O -0.917 -3.513 0.426
C 2.697 1.683 1.464
C 2.945 4.037 0.834
C 0.217 -0.939 0.478
H 3.568 1.773 2.095
H 0.775 3.545 -0.629
H 0.596 -1.717 1.133
C 1.118 2.681 -0.077
C -0.817 -1.260 -0.314
N 3.510 5.045 0.909
H -0.429 1.411 -0.800
N -3.304 -1.744 -1.581
H 2.359 -0.378 1.924
C 2.247 2.788 0.741
H -2.284 -3.516 -1.985
H -3.298 -3.534 -0.505
C -1.380 -2.622 -0.251
O -4.053 -1.196 -0.787
O -3.044 -1.342 -2.706
H -1.252 -0.551 -1.004
C 2.015 0.480 1.364
C -2.601 -2.962 -1.106
C 0.447 1.476 -0.171
C 0.887 0.356 0.547

Harmonic vibrations (cm^-1): 14, 27, 42, 50, 55, 99, 126, 143, 173, 228, 286, 314, 405, 428, 448, 460, 500, 534, 544, 553, 589, 656, 680, 731, 741, 788, 831, 849, 851, 876, 926, 965, 977, 992, 995, 1017, 1038, 1132, 1171, 1198, 1218, 1226, 1234, 1306, 1323, 1331, 1351, 1366, 1412, 1443, 1451, 1547, 1604, 1610, 1656, 1664, 1750, 2281, 3112, 3162, 3190, 3190, 3196, 3204, 3214, 3215
Zero-point energy: 453 kJ/mol
Entropy at 298.15 K (vibrations below 60 cm^-1 counted as 60): 516.1 J/(mol K)
Rotational constants (GHz): 1.300, 0.202, 0.180

N#Cc1ccc(/C=C/C(=O)Cc2cccs2)cc1, C15H11NOS:

29
C15H11NOS
C 3.629 -4.165 1.428
H -0.523 -3.832 -0.492
H 0.835 4.279 -2.905
C -0.709 3.694 0.020
C -1.261 0.051 0.030
C 0.292 -3.337 0.018
C -2.541 0.627 -0.454
H 1.086 4.935 -0.374
H 3.199 -1.569 1.839
C 0.314 4.292 -0.768
N 4.571 -4.762 1.741
H -3.668 2.403 -0.716
H -0.808 3.825 1.088
C 0.206 3.967 -2.089
H -0.553 0.727 0.490
H 1.208 -0.287 1.183
C -1.574 2.931 -0.715
C 0.195 -1.970 0.294
H -1.777 -1.848 -0.614
C 2.463 -3.424 1.043
O -3.397 -0.044 -0.993
H 1.483 -5.120 0.167
C -2.735 2.120 -0.232
C 1.414 -4.065 0.385
C -1.011 -1.257 -0.123
S -1.133 2.940 -2.379
H -2.844 2.289 0.842
C 2.381 -2.057 1.329
C 1.258 -1.342 0.956

Harmonic vibrations (cm^-1): 14, 17, 34, 47, 61, 78, 118, 142, 151, 213, 237, 284, 290, 333, 405, 429, 452, 488, 494, 527, 552, 556, 579, 606, 655, 664, 712, 715, 738, 752, 771, 835, 840, 849, 854, 870, 881, 915, 918, 952, 976, 991, 1016, 1038, 1059, 1095, 1118, 1130, 1180, 1197, 1218, 1228, 1230, 1281, 1303, 1307, 1328, 1342, 1356, 1396, 1442, 1463, 1481, 1546, 1578, 1604, 1656, 1669, 1750, 2280, 3045, 3115, 3158, 3185, 3189, 3198, 3204, 3212, 3213, 3225, 3256
Zero-point energy: 570 kJ/mol
Entropy at 298.15 K (vibrations below 60 cm^-1 counted as 60): 546.6 J/(mol K)
Rotational constants (GHz): 0.747, 0.156, 0.138

NC(=O)/C=C\C(=O)CC(=O)O, C6H7NO4:

18
C6H7NO4
O -0.071 0.601 -2.801
H -2.217 1.015 1.224
O 0.622 -0.576 1.848
N -0.616 0.701 3.242
H 1.991 1.095 -3.613
H -1.473 1.186 3.420
C -1.383 0.365 0.994
H 1.539 -0.011 -0.291
O 2.168 0.550 -2.836
C -1.291 -0.196 -0.213
H -2.045 0.003 -0.963
C 0.968 0.230 -2.318
C -0.231 -1.167 -0.646
C 1.109 -0.619 -1.086
H 0.007 0.507 4.004
O -0.493 -2.343 -0.727
C -0.370 0.106 2.047
H 1.786 -1.447 -1.284

Harmonic vibrations (cm^-1): 28, 39, 56, 92, 130, 158, 208, 218, 290, 377, 416, 452, 504, 517, 571, 595, 653, 662, 730, 781, 796, 821, 885, 927, 978, 987, 1094, 1143, 1163, 1209, 1250, 1297, 1331, 1405, 1449, 1452, 1630, 1682, 1752, 1771, 1808, 3081, 3140, 3172, 3198, 3613, 3753, 3767
Zero-point energy: 347 kJ/mol
Entropy at 298.15 K (vibrations below 60 cm^-1 counted as 60): 447.7 J/(mol K)
Rotational constants (GHz): 1.957, 0.621, 0.593